# Bonds broken and formed (computed, gas phase, 298.15 K, bond dissociation enthalpies in kcal/mol, ±0.5 kcal/mol)

CCc1ncccn1 + BrBr → CCc1ncc(Br)cn1 + Br
Broken: C-H in CCc1ncccn1 114.5, Br-Br in BrBr 46.0
Formed: C-Br in CCc1ncc(Br)cn1 82.3, H-Br in Br 87.2
ΔH = 160.5 - 169.5 = -9.0 kcal/mol